## Isomers of C14H23N5S, calculated (gas phase, 298.15 K, from a machine-learned potential, ±1.3 kJ/mol)

isomer,enthalpy above the lowest of these (kJ/mol)
Cc1nnnn1CCC[C@H]1CC[C@]23CC[C@H]2SC[C@H]3N1,0
Cc1nnnn1CCC[C@H]1CC[C@]23CC[C@H]2SC[C@@H]3N1,15
Cc1nnnn1CCC[C@H]1CC[C@]23CC[C@@H]2SC[C@@H]3N1,94
Cc1nnnn1CCC[C@H]1CC[C@]23CC[C@@H]2SC[C@H]3N1,207